## Calculated deprotonation enthalpies of C=Cc1cccnc1O (isolated molecules, 298.15 K, ±0.5 kcal/mol)

ion formed	atom	deprotonation enthalpy (kcal/mol)
C=Cc1cccnc1[O-]	O	343.0